Conformers, computed (isolated molecules, atoms numbered as in the SMILES, hydrogens last, from a machine-learned potential, ±0.1 kcal/mol)

**C=C[C@H](S/C=C/CCO)C(F)F**

conformer: shape | energy above the lowest (kcal/mol)
1: C1-C2-C3-S4 -116°; C2-C3-S4-C5 57°; C3-S4-C5-C6 -132°; C5-C6-C7-C8 -101°; C6-C7-C8-O9 63° | 0.00
2: C1-C2-C3-S4 -115°; C2-C3-S4-C5 166°; C3-S4-C5-C6 150°; C5-C6-C7-C8 -103°; C6-C7-C8-O9 64° | 1.04
3: C1-C2-C3-S4 -121°; C2-C3-S4-C5 63°; C3-S4-C5-C6 79°; C5-C6-C7-C8 96°; C6-C7-C8-O9 -67° | 1.64
4: C1-C2-C3-S4 -118°; C2-C3-S4-C5 161°; C3-S4-C5-C6 -130°; C5-C6-C7-C8 -124°; C6-C7-C8-O9 -64° | 2.01
5: C1-C2-C3-S4 -120°; C2-C3-S4-C5 158°; C3-S4-C5-C6 -133°; C5-C6-C7-C8 -129°; C6-C7-C8-O9 -62° | 2.35

**NCOC(=O)OCBr**

1: H9-N1-C2-O3 -62°; N1-C2-O3-C4 177°; C2-O3-C4-O5 0°; O3-C4-O6-C7 176°; C4-O6-C7-Br8 -84° | 0.00
2: H9-N1-C2-O3 61°; N1-C2-O3-C4 180°; C2-O3-C4-O5 0°; O3-C4-O6-C7 -180°; C4-O6-C7-Br8 180° | 2.37
3: H9-N1-C2-O3 62°; N1-C2-O3-C4 175°; C2-O3-C4-O5 3°; O3-C4-O6-C7 6°; C4-O6-C7-Br8 79° | 2.92
4: H9-N1-C2-O3 -111°; N1-C2-O3-C4 -178°; C2-O3-C4-O5 0°; O3-C4-O6-C7 176°; C4-O6-C7-Br8 -84° | 3.56
5: H9-N1-C2-O3 -61°; N1-C2-O3-C4 -180°; C2-O3-C4-O5 -180°; O3-C4-O6-C7 180°; C4-O6-C7-Br8 -179° | 4.86

14
NCOC(=O)OCBr conformer 1, 0.00 kcal/mol
N -2.55 -1.62 0.10
C -1.31 -1.18 0.60
O -0.63 -0.34 -0.39
C 0.52 0.17 0.03
O 1.03 0.00 1.11
O 1.04 0.90 -0.98
C 2.22 1.58 -0.65
Br 1.85 3.28 0.21
H -3.18 -0.85 -0.09
H -2.45 -2.19 -0.72
H -0.66 -2.01 0.82
H -1.44 -0.57 1.50
H 2.72 1.81 -1.58
H 2.83 1.01 0.04

14
NCOC(=O)OCBr conformer 2, 2.37 kcal/mol
N -0.16 -1.11 2.83
C -0.03 -1.23 1.43
O -0.08 0.09 0.80
C 0.04 0.07 -0.52
O 0.19 -0.91 -1.21
O -0.02 1.33 -0.98
C 0.10 1.40 -2.39
Br -0.02 3.25 -2.87
H -1.04 -0.70 3.09
H 0.59 -0.58 3.24
H -0.84 -1.82 1.01
H 0.93 -1.68 1.17
H -0.72 0.87 -2.88
H 1.06 1.03 -2.72

14
NCOC(=O)OCBr conformer 3, 2.92 kcal/mol
N 0.76 0.07 2.39
C 0.74 -0.80 1.27
O -0.02 -0.20 0.17
C 0.01 -0.90 -0.96
O 0.53 -1.97 -1.11
O -0.66 -0.30 -1.97
C -1.16 0.99 -1.79
Br 0.23 2.35 -1.96
H -0.16 0.25 2.76
H 1.22 0.94 2.18
H 1.74 -0.99 0.91
H 0.25 -1.74 1.52
H -1.60 1.13 -0.81
H -1.86 1.17 -2.59

14
NCOC(=O)OCBr conformer 4, 3.56 kcal/mol
N 1.30 -0.76 -2.54
C 0.48 -0.98 -1.41
O 0.54 0.22 -0.57
C -0.15 0.13 0.54
O -0.80 -0.81 0.91
O -0.01 1.29 1.22
C -0.76 1.37 2.39
Br -2.58 1.96 2.04
H 0.81 -0.67 -3.41
H 2.09 -1.38 -2.61
H -0.57 -1.12 -1.66
H 0.82 -1.81 -0.80
H -0.31 2.14 3.00
H -0.84 0.42 2.89

**N#C[C@@H]1CC[C@H](Br)CC1**

1: C2 on C3 axial; Br7 on C6 equatorial | 0.00
2: C2 on C3 equatorial; Br7 on C6 axial | 0.06
3: differs in other angles | 6.73

19
N#C[C@@H]1CC[C@H](Br)CC1 conformer 1, 0.00 kcal/mol
N -0.74 0.87 2.92
C -0.72 0.11 2.05
C -0.67 -0.83 0.93
C 0.78 -1.14 0.55
C 1.48 0.08 -0.04
C 0.70 0.60 -1.23
Br 1.60 2.16 -1.99
C -0.73 0.96 -0.86
C -1.44 -0.26 -0.27
H -1.16 -1.75 1.26
H 1.33 -1.50 1.42
H 0.76 -1.95 -0.19
H 1.54 0.87 0.71
H 2.50 -0.17 -0.34
H 0.70 -0.13 -2.04
H -0.71 1.77 -0.12
H -1.27 1.33 -1.73
H -2.45 -0.00 0.01
H -1.50 -1.05 -1.03

19
N#C[C@@H]1CC[C@H](Br)CC1 conformer 2, 0.06 kcal/mol
N -2.14 2.75 1.42
C -1.33 2.00 1.10
C -0.30 1.03 0.68
C -0.08 1.09 -0.83
C 0.99 0.09 -1.25
C 0.68 -1.32 -0.79
Br -0.83 -2.05 -1.81
C 0.38 -1.38 0.70
C -0.69 -0.39 1.12
H 0.62 1.32 1.19
H 0.21 2.10 -1.13
H -1.02 0.86 -1.34
H 1.94 0.38 -0.79
H 1.13 0.11 -2.33
H 1.50 -1.99 -1.04
H 1.32 -1.15 1.22
H 0.10 -2.39 0.99
H -1.64 -0.65 0.67
H -0.83 -0.42 2.20

19
N#C[C@@H]1CC[C@H](Br)CC1 conformer 3, 6.73 kcal/mol
N -0.39 -1.94 3.22
C -0.29 -1.52 2.15
C -0.15 -0.95 0.81
C 1.17 -0.19 0.66
C 1.38 0.22 -0.81
C 0.04 0.44 -1.52
Br 0.30 1.60 -3.07
C -0.99 1.02 -0.57
C -1.34 -0.02 0.50
H -0.15 -1.79 0.11
H 1.13 0.69 1.30
H 2.00 -0.80 1.00
H 1.94 -0.55 -1.34
H 1.96 1.14 -0.85
H -0.33 -0.48 -1.95
H -1.88 1.33 -1.11
H -0.57 1.92 -0.12
H -2.19 -0.62 0.18
H -1.65 0.49 1.41

**CC(=O)[C@H]1O[C@H](CN)C[C@H]1F**

1: C1-C2-C4-O5 -20°; O5-C6-C7-N8 -60°; C6-C7-N8-H19 -175° | 0.00
2: C1-C2-C4-O5 -20°; O5-C6-C7-N8 59°; C6-C7-N8-H19 63° | 1.07
3: C1-C2-C4-O5 -19°; O5-C6-C7-N8 178°; C6-C7-N8-H19 172° | 1.77
4: C1-C2-C4-O5 -19°; O5-C6-C7-N8 176°; C6-C7-N8-H19 -59° | 2.18
5: C1-C2-C4-O5 153°; O5-C6-C7-N8 -62°; C6-C7-N8-H19 -172° | 2.31

**CC(=O)[C@H]1O[C@H](CN)C[C@@H]1F**

1: C1-C2-C4-O5 30°; O5-C6-C7-N8 64°; C6-C7-N8-H19 -66° | 0.00
2: C1-C2-C4-O5 12°; O5-C6-C7-N8 56°; C6-C7-N8-H19 -55° | 0.08
3: C1-C2-C4-O5 27°; O5-C6-C7-N8 -60°; C6-C7-N8-H19 -63° | 0.09
4: C1-C2-C4-O5 32°; O5-C6-C7-N8 61°; C6-C7-N8-H19 -54° | 0.65
5: C1-C2-C4-O5 9°; O5-C6-C7-N8 175°; C6-C7-N8-H19 85° | 0.87

**CC(=O)[C@H]1O[C@@H](CN)C[C@@H]1F**

1: C1-C2-C4-O5 2°; O5-C6-C7-N8 58°; C6-C7-N8-H19 -74° | 0.00
2: C1-C2-C4-O5 160°; O5-C6-C7-N8 67°; C6-C7-N8-H19 -175° | 0.45
3: C1-C2-C4-O5 161°; O5-C6-C7-N8 62°; C6-C7-N8-H19 -72°; hydrogen bond N8-H···O3 2.18 Å | 0.89
4: C1-C2-C4-O5 49°; O5-C6-C7-N8 -64°; C6-C7-N8-H19 61° | 1.29
5: C1-C2-C4-O5 49°; O5-C6-C7-N8 60°; C6-C7-N8-H19 -51° | 1.44